Electron affinities of radicals (computed, gas phase, 298.15 K, machine-learned potential, ±0.5 kcal/mol)

radical               anion                  electron affinity (kcal/mol)
CC(=CC([NH])=O)C(F)F  CC(=CC([NH-])=O)C(F)F  76.9